Conformers of F[C@@H](CBr)c1ccncc1, calculated (isolated molecules, atoms numbered as in the SMILES, hydrogens last, ±0.1 kcal/mol):

conformer	shape	relative energy (kcal/mol)
1	F1-C2-C3-Br4 -172°; F1-C2-C5-C6 -38°	0.00
2	F1-C2-C3-Br4 -65°; F1-C2-C5-C6 -21°	0.11